## Calculated bond dissociation enthalpies (isolated molecules, 298.15 K, some bonds left out, ±2 kJ/mol)

### CC(C)(C)C1CCCCC1Br

bond: radicals formed | bond dissociation enthalpy (kJ/mol)
C-Br: CC(C)(C)C1[CH]CCCC1 + bromine atom, [Br] | 292
C-C: tert-butyl radical, C[C](C)C + BrC1[CH]CCCC1 | 328
C-C: methyl radical, [CH3] + C[C](C)C1CCCCC1Br | 347
C-H: CC(C)(C)[C]1CCCCC1Br + hydrogen atom, [H] | 377
C-H: CC(C)(C)C1CCCC[C]1Br + hydrogen atom, [H] | 409
C-H: CC(C)(C)C1C[CH]CCC1Br + hydrogen atom, [H] | 414
C-H: CC(C)(C)C1[CH]CCCC1Br + hydrogen atom, [H] | 416
C-H: CC(C)(C)C1CC[CH]CC1Br + hydrogen atom, [H] | 416
C-H: [CH2]C(C)(C)C1CCCCC1Br + hydrogen atom, [H] | 426

### CC(C)(C)C1CCCCC1C#N

C-C: tert-butyl radical, C[C](C)C + N#CC1[CH]CCCC1 | 352
C-C: methyl radical, [CH3] + C[C](C)C1CCCCC1C#N | 353
C-H: CC(C)(C)C1CCCC[C]1C#N + hydrogen atom, [H] | 379
C-H: CC(C)(C)[C]1CCCCC1C#N + hydrogen atom, [H] | 405
C-H: CC(C)(C)C1[CH]CCCC1C#N + hydrogen atom, [H] | 415
C-H: CC(C)(C)C1C[CH]CCC1C#N + hydrogen atom, [H] | 415
C-H: CC(C)(C)C1CC[CH]CC1C#N + hydrogen atom, [H] | 416
C-H: CC(C)(C)C1CCC[CH]C1C#N + hydrogen atom, [H] | 420
C-H: [CH2]C(C)(C)C1CCCCC1C#N + hydrogen atom, [H] | 426
C-C: CC(C)(C)C1[CH]CCCC1 + [C]#N | 501

### CC(C)(C)C1CCCCC1C(C)(C)C

C-C: tert-butyl radical, C[C](C)C + CC(C)(C)C1[CH]CCCC1 | 305
C-C: methyl radical, [CH3] + C[C](C)C1CCCCC1C(C)(C)C | 326
C-H: CC(C)(C)[C]1CCCCC1C(C)(C)C + hydrogen atom, [H] | 384
C-H: CC(C)(C)C1[CH]CCCC1C(C)(C)C + hydrogen atom, [H] | 396
C-H: CC(C)(C)C1C[CH]CCC1C(C)(C)C + hydrogen atom, [H] | 401

### CC(C)(C)C1CCCCC1C(F)(F)F

C-C: tert-butyl radical, C[C](C)C + FC(F)(F)C1[CH]CCCC1 | 323
C-C: methyl radical, [CH3] + C[C](C)C1CCCCC1C(F)(F)F | 334
C-H: CC(C)(C)[C]1CCCCC1C(F)(F)F + hydrogen atom, [H] | 387
C-C: CC(C)(C)C1[CH]CCCC1 + F[C](F)F | 392
C-H: CC(C)(C)C1CCCC[C]1C(F)(F)F + hydrogen atom, [H] | 399
C-H: CC(C)(C)C1CCC[CH]C1C(F)(F)F + hydrogen atom, [H] | 417
C-H: [CH2]C(C)(C)C1CCCCC1C(F)(F)F + hydrogen atom, [H] | 425
C-F: CC(C)(C)C1CCCCC1[C](F)F + fluorine atom, [F] | 520

### CC(C)(C)C1CCCCC1C(N)=O

C-C: tert-butyl radical, C[C](C)C + NC(=O)C1[CH]CCCC1 | 340
C-C: methyl radical, [CH3] + C[C](C)C1CCCCC1C(N)=O | 344
C-C: CC(C)(C)C1[CH]CCCC1 + N[C]=O | 349
C-H: CC(C)(C)C1CCCC[C]1C(N)=O + hydrogen atom, [H] | 386
C-H: CC(C)(C)[C]1CCCCC1C(N)=O + hydrogen atom, [H] | 396
C-N: CC(C)(C)C1CCCCC1[C]=O + amino radical, [NH2] | 408
C-H: CC(C)(C)C1[CH]CCCC1C(N)=O + hydrogen atom, [H] | 408
C-H: CC(C)(C)C1CCC[CH]C1C(N)=O + hydrogen atom, [H] | 413
C-H: CC(C)(C)C1C[CH]CCC1C(N)=O + hydrogen atom, [H] | 415
C-H: CC(C)(C)C1CC[CH]CC1C(N)=O + hydrogen atom, [H] | 415
C-H: [CH2]C(C)(C)C1CCCCC1C(N)=O + hydrogen atom, [H] | 424
N-H: CC(C)(C)C1CCCCC1C([NH])=O + hydrogen atom, [H] | 468

### CC(C)(C)C1CCCCC1C1CC1

C-C: tert-butyl radical, C[C](C)C + [CH]1CCCCC1C1CC1 | 326
C-C: methyl radical, [CH3] + C[C](C)C1CCCCC1C1CC1 | 336
C-C: CC(C)(C)C1[CH]CCCC1 + [CH]1CC1 | 386
C-H: CC(C)(C)[C]1CCCCC1C1CC1 + hydrogen atom, [H] | 392
C-H: CC(C)(C)C1CCCC[C]1C1CC1 + hydrogen atom, [H] | 397
C-H: CC(C)(C)C1[CH]CCCC1C1CC1 + hydrogen atom, [H] | 404
C-H: CC(C)(C)C1CC[CH]CC1C1CC1 + hydrogen atom, [H] | 408
C-H: CC(C)(C)C1C[CH]CCC1C1CC1 + hydrogen atom, [H] | 408
C-H: CC(C)(C)C1CCC[CH]C1C1CC1 + hydrogen atom, [H] | 412
C-H: [CH2]C(C)(C)C1CCCCC1C1CC1 + hydrogen atom, [H] | 419
C-H: CC(C)(C)C1CCCCC1[C]1CC1 + hydrogen atom, [H] | 434
C-H: CC(C)(C)C1CCCCC1C1[CH]C1 + hydrogen atom, [H] | 450

### CC(C)(C)C1CCCCC1C=O

C-C: CC(C)(C)C1[CH]CCCC1 + formyl radical, [CH]=O | 335
C-C: tert-butyl radical, C[C](C)C + O=CC1[CH]CCCC1 | 340
C-C: methyl radical, [CH3] + C[C](C)C1CCCCC1C=O | 346
C-H: CC(C)(C)C1CCCC[C]1C=O + hydrogen atom, [H] | 362
C-H: CC(C)(C)C1CCCCC1[C]=O + hydrogen atom, [H] | 370
C-H: CC(C)(C)[C]1CCCCC1C=O + hydrogen atom, [H] | 400
C-H: CC(C)(C)C1[CH]CCCC1C=O + hydrogen atom, [H] | 411
C-H: CC(C)(C)C1C[CH]CCC1C=O + hydrogen atom, [H] | 414
C-H: CC(C)(C)C1CC[CH]CC1C=O + hydrogen atom, [H] | 415
C-H: [CH2]C(C)(C)C1CCCCC1C=O + hydrogen atom, [H] | 417

### CC(C)(C)C1CCCCC1CN

C-C: CC(C)(C)C1[CH]CCCC1 + [CH2]N | 318
C-C: tert-butyl radical, C[C](C)C + NCC1[CH]CCCC1 | 328
C-C: methyl radical, [CH3] + C[C](C)C1CCCCC1CN | 338
C-N: [CH2]C1CCCCC1C(C)(C)C + amino radical, [NH2] | 350
C-H: CC(C)(C)C1CCCCC1[CH]N + hydrogen atom, [H] | 376
C-H: CC(C)(C)[C]1CCCCC1CN + hydrogen atom, [H] | 393
C-H: CC(C)(C)C1CCCC[C]1CN + hydrogen atom, [H] | 404
C-H: CC(C)(C)C1CC[CH]CC1CN + hydrogen atom, [H] | 410
C-H: CC(C)(C)C1CCC[CH]C1CN + hydrogen atom, [H] | 410
N-H: CC(C)(C)C1CCCCC1C[NH] + hydrogen atom, [H] | 416
C-H: [CH2]C(C)(C)C1CCCCC1CN + hydrogen atom, [H] | 421